## Geometry and vibrations (calculated, isolated molecules, Å, at the energy minimum)

### C(=N/Cc1cccs1)/c1cccs1, C10H9NS2

Frequencies (harmonic, cm-1): 26, 34, 52, 121, 167, 201, 219, 303, 358, 438, 473, 477, 508, 569, 578, 605, 622, 706, 723, 755, 759, 777, 839, 849, 861, 865, 876, 917, 928, 953, 995, 1042, 1060, 1071, 1095, 1096, 1138, 1148, 1257, 1269, 1278, 1362, 1386, 1397, 1434, 1460, 1487, 1514, 1559, 1583, 1672, 3005, 3069, 3099, 3216, 3219, 3230, 3233, 3254, 3255
Zero-point energy: 433.3 kJ/mol
Entropy at 298.15 K (vibrations below 60 cm^-1 counted as 60): 450.0 J/(mol K)
Rotational constants (GHz): 1.337, 0.353, 0.318

22
C(=N/Cc1cccs1)/c1cccs1
C 1.377 -0.635 1.552
N 0.259 -1.145 1.899
C -0.693 -1.548 0.879
C -1.636 -0.428 0.539
C -1.775 0.786 1.148
C -2.778 1.597 0.543
C -3.380 0.983 -0.515
S -2.731 -0.583 -0.781
C 1.908 -0.328 0.220
C 1.295 -0.052 -0.983
C 2.219 0.234 -2.018
C 3.518 0.176 -1.593
S 3.624 -0.212 0.063
H 2.058 -0.402 2.369
H -1.264 -2.382 1.289
H -0.195 -1.901 -0.030
H -1.179 1.082 1.998
H -3.038 2.588 0.880
H -4.163 1.359 -1.150
H 0.225 -0.008 -1.112
H 1.933 0.477 -3.029
H 4.413 0.340 -2.169

### CN(C[N+](=O)[O-])c1cc(SCCO)ccc1NO, C10H15N3O4S

Frequencies (harmonic, cm-1): 15, 31, 37, 44, 64, 79, 125, 137, 159, 171, 193, 208, 215, 236, 284, 296, 324, 340, 352, 377, 395, 422, 438, 456, 495, 511, 551, 573, 594, 626, 657, 673, 700, 750, 766, 837, 845, 860, 879, 901, 934, 949, 971, 990, 1049, 1057, 1065, 1106, 1120, 1139, 1153, 1172, 1201, 1217, 1242, 1260, 1286, 1307, 1321, 1333, 1353, 1376, 1381, 1395, 1407, 1433, 1441, 1456, 1458, 1465, 1484, 1492, 1519, 1530, 1537, 1619, 1624, 1646, 3011, 3033, 3056, 3090, 3093, 3105, 3118, 3139, 3163, 3192, 3211, 3229, 3479, 3756, 3825
Zero-point energy: 685.5 kJ/mol
Entropy at 298.15 K (vibrations below 60 cm^-1 counted as 60): 584.4 J/(mol K)
Rotational constants (GHz): 0.494, 0.246, 0.202

33
CN(C[N+](=O)[O-])c1cc(SCCO)ccc1NO
C 1.228 -2.218 -0.838
N 0.399 -1.257 -1.556
C 0.776 -1.004 -2.890
N 2.090 -0.220 -3.062
O 2.692 0.135 -2.065
O 2.427 -0.017 -4.215
C -0.096 -0.146 -0.815
C 0.589 0.385 0.271
C 0.056 1.447 1.000
S 0.940 2.098 2.390
C -0.028 1.361 3.741
C 0.059 -0.153 3.752
O 1.391 -0.611 3.863
C -1.166 1.994 0.616
C -1.868 1.462 -0.457
C -1.349 0.383 -1.165
N -2.018 -0.187 -2.268
O -3.417 0.055 -2.210
H 2.228 -1.843 -0.617
H 1.319 -3.115 -1.450
H 0.733 -2.482 0.093
H 0.958 -1.926 -3.437
H 0.043 -0.396 -3.413
H 1.551 -0.021 0.548
H 0.406 1.773 4.652
H -1.063 1.691 3.663
H -0.419 -0.552 2.851
H -0.478 -0.540 4.618
H 1.916 -0.072 3.261
H -1.572 2.832 1.165
H -2.832 1.857 -0.735
H -1.900 -1.195 -2.240
H -3.596 0.482 -3.051

### CCOc1cccc(CSc2ccncc2)c1SC, C15H17NOS2

Frequencies (harmonic, cm-1): 15, 29, 32, 62, 71, 90, 94, 114, 133, 136, 171, 183, 194, 237, 256, 267, 307, 320, 352, 360, 382, 431, 449, 499, 508, 528, 566, 610, 673, 681, 719, 729, 739, 740, 762, 789, 809, 814, 841, 863, 888, 896, 917, 973, 978, 982, 996, 1000, 1004, 1012, 1073, 1090, 1106, 1112, 1136, 1138, 1151, 1159, 1188, 1196, 1244, 1249, 1261, 1286, 1302, 1311, 1325, 1345, 1354, 1404, 1432, 1438, 1472, 1477, 1483, 1492, 1494, 1498, 1509, 1516, 1532, 1590, 1622, 1624, 1633, 3018, 3050, 3052, 3064, 3067, 3133, 3136, 3141, 3146, 3154, 3169, 3173, 3183, 3194, 3200, 3218, 3224
Zero-point energy: 758.3 kJ/mol
Entropy at 298.15 K (vibrations below 60 cm^-1 counted as 60): 598.0 J/(mol K)
Rotational constants (GHz): 0.757, 0.146, 0.132

36
CCOc1cccc(CSc2ccncc2)c1SC
C 3.946 -0.892 -3.785
C 3.517 -1.577 -2.512
O 2.590 -0.713 -1.865
C 2.061 -1.121 -0.688
C 2.360 -2.344 -0.093
C 1.767 -2.683 1.119
C 0.876 -1.820 1.733
C 0.565 -0.594 1.143
C -0.453 0.291 1.802
S -2.045 -0.073 1.012
C -3.108 1.147 1.677
C -2.755 2.071 2.657
C -3.714 2.982 3.089
N -4.965 3.037 2.632
C -5.289 2.141 1.692
C -4.416 1.192 1.188
C 1.159 -0.231 -0.072
S 0.835 1.346 -0.802
C -0.099 0.844 -2.263
H 3.086 -0.707 -4.425
H 4.652 -1.521 -4.324
H 4.424 0.059 -3.562
H 4.371 -1.757 -1.854
H 3.038 -2.536 -2.724
H 3.049 -3.030 -0.559
H 2.006 -3.632 1.577
H 0.406 -2.093 2.668
H -0.226 1.342 1.646
H -0.518 0.071 2.866
H -1.767 2.098 3.088
H -3.454 3.708 3.849
H -6.305 2.187 1.321
H -4.744 0.501 0.423
H -0.355 1.761 -2.789
H 0.514 0.215 -2.903
H -1.009 0.330 -1.964

### O=C(O[C@H]1Cc2cncnc2C1)c1cccc2nn[nH]c12, C14H11N5O2

Frequencies (harmonic, cm-1): 22, 25, 53, 81, 110, 138, 166, 202, 219, 248, 266, 281, 353, 386, 396, 410, 460, 487, 491, 513, 564, 567, 604, 614, 630, 651, 722, 740, 746, 764, 773, 793, 820, 836, 875, 881, 888, 915, 938, 947, 958, 994, 1005, 1008, 1026, 1037, 1054, 1064, 1072, 1113, 1154, 1161, 1192, 1209, 1223, 1227, 1248, 1274, 1277, 1284, 1309, 1316, 1338, 1346, 1353, 1395, 1414, 1432, 1433, 1465, 1467, 1477, 1489, 1539, 1611, 1640, 1647, 1670, 1746, 3052, 3055, 3117, 3134, 3136, 3170, 3196, 3199, 3214, 3220, 3662
Zero-point energy: 636.4 kJ/mol
Entropy at 298.15 K (vibrations below 60 cm^-1 counted as 60): 525.1 J/(mol K)
Rotational constants (GHz): 0.782, 0.152, 0.141

32
O=C(O[C@H]1Cc2cncnc2C1)c1cccc2nn[nH]c12
O 2.305 -0.439 -0.282
C 1.326 0.220 -0.000
O 0.308 -0.235 0.739
C 0.420 -1.608 1.175
C -0.656 -1.781 2.255
C -1.857 -2.208 1.461
C -3.207 -2.250 1.750
N -4.093 -2.689 0.847
C -3.605 -3.081 -0.328
N -2.325 -3.085 -0.720
C -1.473 -2.641 0.194
C 0.016 -2.541 0.027
C 1.147 1.612 -0.442
C 0.042 2.399 -0.159
C -0.060 3.725 -0.625
C 0.937 4.302 -1.389
C 2.058 3.519 -1.684
N 3.194 3.807 -2.409
N 3.949 2.760 -2.404
N 3.344 1.782 -1.691
C 2.153 2.207 -1.218
H 1.433 -1.775 1.529
H -0.355 -2.564 2.954
H -0.796 -0.861 2.818
H -3.607 -1.928 2.704
H -4.327 -3.433 -1.053
H 0.319 -2.164 -0.946
H 0.473 -3.524 0.159
H -0.757 1.978 0.432
H -0.941 4.296 -0.375
H 0.862 5.318 -1.750
H 3.770 0.880 -1.569

### C[C@H]1C[C@]23OCS[C@H]2CCC[C@]3(S)C[C@@H]1C#N, C13H19NOS2

Frequencies (harmonic, cm-1): 56, 94, 105, 122, 150, 160, 191, 211, 228, 233, 250, 267, 274, 288, 324, 344, 355, 362, 392, 412, 440, 470, 498, 525, 544, 571, 591, 639, 688, 743, 762, 771, 800, 872, 878, 890, 896, 929, 947, 963, 979, 986, 994, 1023, 1036, 1044, 1076, 1087, 1110, 1130, 1138, 1141, 1166, 1173, 1196, 1212, 1226, 1234, 1242, 1253, 1287, 1311, 1319, 1332, 1337, 1349, 1352, 1368, 1375, 1380, 1389, 1398, 1402, 1420, 1481, 1482, 1490, 1493, 1506, 1508, 1509, 1524, 2289, 2717, 3021, 3034, 3042, 3046, 3047, 3048, 3050, 3053, 3055, 3082, 3086, 3096, 3099, 3105, 3106, 3111, 3123, 3128
Zero-point energy: 795.7 kJ/mol
Entropy at 298.15 K (vibrations below 60 cm^-1 counted as 60): 523.1 J/(mol K)
Rotational constants (GHz): 0.550, 0.338, 0.297

36
C[C@H]1C[C@]23OCS[C@H]2CCC[C@]3(S)C[C@@H]1C#N
C 1.141 -3.064 1.267
C 0.895 -1.770 0.507
C -0.468 -1.188 0.868
C -0.806 0.128 0.163
O -2.034 0.655 0.677
C -3.117 -0.158 0.292
S -2.708 -0.935 -1.328
C -1.111 -0.065 -1.341
C -1.247 1.245 -2.117
C -0.072 2.183 -1.894
C 0.075 2.460 -0.404
C 0.296 1.184 0.416
S 0.377 1.643 2.191
C 1.672 0.594 0.079
C 1.975 -0.722 0.801
C 3.296 -1.207 0.394
N 4.328 -1.593 0.041
H 0.366 -3.794 1.038
H 2.106 -3.498 1.009
H 1.125 -2.881 2.343
H 0.927 -1.985 -0.566
H -0.502 -0.998 1.942
H -1.234 -1.928 0.635
H -3.296 -0.954 1.016
H -3.996 0.474 0.206
H -0.377 -0.724 -1.804
H -1.382 1.009 -3.172
H -2.161 1.740 -1.785
H 0.845 1.762 -2.309
H -0.246 3.121 -2.422
H 0.905 3.137 -0.204
H -0.832 2.948 -0.044
H -0.910 1.985 2.302
H 2.436 1.337 0.316
H 1.730 0.411 -0.995
H 2.005 -0.551 1.880

### C[C@H]1C[C@@]23OCS[C@H]2CCC[C@]3(S)C[C@H]1C#N, C13H19NOS2

Frequencies (harmonic, cm-1): 53, 95, 129, 135, 155, 175, 198, 214, 227, 258, 265, 276, 282, 308, 322, 341, 354, 384, 410, 438, 448, 477, 501, 550, 576, 608, 617, 653, 666, 713, 754, 776, 793, 836, 856, 869, 896, 909, 948, 949, 969, 975, 1003, 1020, 1029, 1033, 1049, 1079, 1107, 1123, 1142, 1146, 1160, 1173, 1198, 1214, 1225, 1240, 1258, 1275, 1278, 1308, 1310, 1321, 1325, 1345, 1351, 1363, 1366, 1370, 1372, 1404, 1422, 1425, 1485, 1488, 1503, 1505, 1506, 1508, 1512, 1528, 2282, 2692, 3031, 3035, 3040, 3042, 3047, 3054, 3055, 3064, 3068, 3070, 3076, 3106, 3108, 3111, 3112, 3120, 3122, 3127
Zero-point energy: 796.7 kJ/mol
Entropy at 298.15 K (vibrations below 60 cm^-1 counted as 60): 514.8 J/(mol K)
Rotational constants (GHz): 0.632, 0.373, 0.288

36
C[C@H]1C[C@@]23OCS[C@H]2CCC[C@]3(S)C[C@H]1C#N
C -2.189 1.775 1.992
C -0.951 1.474 1.159
C -0.529 0.001 1.330
C 0.597 -0.294 0.345
O 1.619 0.705 0.596
C 2.282 0.364 1.809
S 2.118 -1.462 2.126
C 1.463 -1.548 0.447
C 0.884 -2.769 -0.223
C 0.950 -2.444 -1.742
C 0.917 -0.926 -2.068
C 0.031 -0.157 -1.091
S -1.640 -0.967 -1.162
C -0.155 1.332 -1.353
C -1.104 1.982 -0.313
C -2.497 1.960 -0.785
N -3.585 2.049 -1.167
H -2.461 2.829 1.936
H -2.002 1.528 3.037
H -3.044 1.191 1.650
H -0.126 2.063 1.557
H -1.372 -0.677 1.202
H -0.183 -0.135 2.354
H 1.845 0.890 2.658
H 3.327 0.635 1.695
H 2.337 -1.296 -0.154
H -0.136 -2.967 0.101
H 1.481 -3.654 -0.008
H 1.879 -2.850 -2.146
H 0.131 -2.944 -2.254
H 1.923 -0.499 -2.036
H 0.553 -0.781 -3.087
H -1.775 -0.766 -2.479
H 0.819 1.816 -1.289
H -0.549 1.498 -2.357
H -0.860 3.046 -0.284